Conformers (computed, isolated molecules, atoms numbered as in the SMILES, hydrogens last, machine-learned potential, ±0.1 kcal/mol)

**C=C(/C=C\C1CCC1)C(F)(F)F**

conformer	shape	ΔE (kcal/mol)
1	C1-C2-C3-C4 -43°; C3-C4-C5-C6 -145°; C1-C2-C9-F10 -2°	0.00
2	C1-C2-C3-C4 41°; C3-C4-C5-C6 -112°; C1-C2-C9-F10 -119°	1.05
3	C1-C2-C3-C4 43°; C3-C4-C5-C6 36°; C1-C2-C9-F10 121°	1.11
4	C1-C2-C3-C4 -178°; C3-C4-C5-C6 142°; C1-C2-C9-F10 -5°	1.95
5	C1-C2-C3-C4 -23°; C3-C4-C5-C6 -158°; C1-C2-C9-F10 121°	2.38

**C=C(/C=C/C1CCC1)CC**

conformer	shape	ΔE (kcal/mol)
1	C1-C2-C3-C4 -180°; C3-C4-C5-C6 -127°; C1-C2-C9-C10 1°	0.00
2	C1-C2-C3-C4 176°; C3-C4-C5-C6 126°; C1-C2-C9-C10 103°	0.22
3	C1-C2-C3-C4 -177°; C3-C4-C5-C6 131°; C1-C2-C9-C10 -103°	1.26
4	C1-C2-C3-C4 -37°; C3-C4-C5-C6 -127°; C1-C2-C9-C10 115°	2.40

**C=C(/C=C/C1CCC1)CCl**

conformer	shape	ΔE (kcal/mol)
1	C1-C2-C3-C4 -179°; C3-C4-C5-C6 -130°; C1-C2-C9-Cl10 -109°	0.00
2	C1-C2-C3-C4 -180°; C3-C4-C5-C6 129°; C1-C2-C9-Cl10 0°	0.57
3	C1-C2-C3-C4 179°; C3-C4-C5-C6 -130°; C1-C2-C9-Cl10 110°	0.94
4	C1-C2-C3-C4 -180°; C3-C4-C5-C6 132°; C1-C2-C9-Cl10 2°	1.64
5	C1-C2-C3-C4 180°; C3-C4-C5-C6 51°; C1-C2-C9-Cl10 109°	2.04